# Electron affinities of radicals (calculated, gas phase, 298.15 K, machine-learned potential, ±0.6 kcal/mol)

radical: anion, electron affinity (kcal/mol)
[CH2]C(=O)NC1CCOC(NNCCO)C1: [CH2-]C(=O)NC1CCOC(NNCCO)C1, 42.0
CC(=O)[N]C1CCOC(NNCCO)C1: CC(=O)[N-]C1CCOC(NNCCO)C1, 71.0
CC(=O)NC1CCOC([N]NCCO)C1: CC(=O)NC1CCOC([N-]NCCO)C1, 37.0
CC(=O)NC1CCOC(N[N]CCO)C1: CC(=O)NC1CCOC(N[N-]CCO)C1, 26.2
CC(=O)NC1CCOC(NNCC[O])C1: CC(=O)NC1CCOC(NNCC[O-])C1, 70.6